## Computed bond dissociation enthalpy by substituent (isolated molecules, 298.15 K, ±0.6 kcal/mol)

{"substituent": "silyl", "molecule": "COC([SiH3])(CC1CCC1)OC", "product": "CO[C]([SiH3])OC + [CH2]C1CCC1", "bond_dissociation_enthalpy_kcal_per_mol": 79.6}
{"substituent": "trimethylsilyl", "molecule": "COC(CC1CCC1)(OC)[Si](C)(C)C", "product": "CO[C](OC)[Si](C)(C)C + [CH2]C1CCC1", "bond_dissociation_enthalpy_kcal_per_mol": 79.9}
{"substituent": "dimethylphosphino", "molecule": "COC(CC1CCC1)(OC)P(C)C", "product": "CO[C](OC)P(C)C + [CH2]C1CCC1", "bond_dissociation_enthalpy_kcal_per_mol": 80.4}
{"substituent": "dimethylamino", "molecule": "COC(CC1CCC1)(OC)N(C)C", "product": "CO[C](OC)N(C)C + [CH2]C1CCC1", "bond_dissociation_enthalpy_kcal_per_mol": 82.1}
{"substituent": "allyl", "molecule": "C=CCC(CC1CCC1)(OC)OC", "product": "C=CC[C](OC)OC + [CH2]C1CCC1", "bond_dissociation_enthalpy_kcal_per_mol": 86.2}
{"substituent": "H", "molecule": "COC(CC1CCC1)OC", "product": "CO[CH]OC + [CH2]C1CCC1", "bond_dissociation_enthalpy_kcal_per_mol": 88.1}

{"substituent": "2-thienyl", "molecule": "N#CC(O)(CCO)Cc1cccs1", "product": "N#CC(O)([CH]c1cccs1)CCO + [H]", "bond_dissociation_enthalpy_kcal_per_mol": 88.8}
{"substituent": "4-pyridyl", "molecule": "N#CC(O)(CCO)Cc1ccncc1", "product": "N#CC(O)([CH]c1ccncc1)CCO + [H]", "bond_dissociation_enthalpy_kcal_per_mol": 93.0}
{"substituent": "amino", "molecule": "N#CC(O)(CN)CCO", "product": "N#CC(O)([CH]N)CCO + [H]", "bond_dissociation_enthalpy_kcal_per_mol": 93.5}
{"substituent": "mercapto", "molecule": "N#CC(O)(CS)CCO", "product": "N#CC(O)([CH]S)CCO + [H]", "bond_dissociation_enthalpy_kcal_per_mol": 94.8}
{"substituent": "cyclobutyl", "molecule": "N#CC(O)(CCO)CC1CCC1", "product": "N#CC(O)([CH]C1CCC1)CCO + [H]", "bond_dissociation_enthalpy_kcal_per_mol": 100.3}
{"substituent": "H", "molecule": "CC(O)(C#N)CCO", "product": "[CH2]C(O)(C#N)CCO + [H]", "bond_dissociation_enthalpy_kcal_per_mol": 104.3}

{"substituent": "vinyl", "molecule": "C=CCC(N)CC1CC1", "product": "C=C[CH]C(N)CC1CC1 + [H]", "bond_dissociation_enthalpy_kcal_per_mol": 86.5}
{"substituent": "phenyl", "molecule": "NC(Cc1ccccc1)CC1CC1", "product": "NC([CH]c1ccccc1)CC1CC1 + [H]", "bond_dissociation_enthalpy_kcal_per_mol": 89.2}
{"substituent": "ethynyl", "molecule": "C#CCC(N)CC1CC1", "product": "C#C[CH]C(N)CC1CC1 + [H]", "bond_dissociation_enthalpy_kcal_per_mol": 90.3}
{"substituent": "formyl", "molecule": "NC(CC=O)CC1CC1", "product": "NC([CH]C=O)CC1CC1 + [H]", "bond_dissociation_enthalpy_kcal_per_mol": 91.6}
{"substituent": "amino", "molecule": "NCC(N)CC1CC1", "product": "N[CH]C(N)CC1CC1 + [H]", "bond_dissociation_enthalpy_kcal_per_mol": 92.0}
{"substituent": "acetamido", "molecule": "CC(=O)NCC(N)CC1CC1", "product": "CC(=O)N[CH]C(N)CC1CC1 + [H]", "bond_dissociation_enthalpy_kcal_per_mol": 92.7}
{"substituent": "dimethylamino", "molecule": "CN(C)CC(N)CC1CC1", "product": "CN(C)[CH]C(N)CC1CC1 + [H]", "bond_dissociation_enthalpy_kcal_per_mol": 93.0}
{"substituent": "mercapto", "molecule": "NC(CS)CC1CC1", "product": "NC([CH]S)CC1CC1 + [H]", "bond_dissociation_enthalpy_kcal_per_mol": 93.7}
{"substituent": "hydroxy", "molecule": "NC(CO)CC1CC1", "product": "NC([CH]O)CC1CC1 + [H]", "bond_dissociation_enthalpy_kcal_per_mol": 93.8}
{"substituent": "acetyl", "molecule": "CC(=O)CC(N)CC1CC1", "product": "CC(=O)[CH]C(N)CC1CC1 + [H]", "bond_dissociation_enthalpy_kcal_per_mol": 93.9}
{"substituent": "methylthio", "molecule": "CSCC(N)CC1CC1", "product": "CS[CH]C(N)CC1CC1 + [H]", "bond_dissociation_enthalpy_kcal_per_mol": 94.0}
{"substituent": "cyano", "molecule": "N#CCC(N)CC1CC1", "product": "N#C[CH]C(N)CC1CC1 + [H]", "bond_dissociation_enthalpy_kcal_per_mol": 94.2}
{"substituent": "methoxycarbonyl", "molecule": "COC(=O)CC(N)CC1CC1", "product": "COC(=O)[CH]C(N)CC1CC1 + [H]", "bond_dissociation_enthalpy_kcal_per_mol": 95.3}
{"substituent": "carboxy", "molecule": "NC(CC(=O)O)CC1CC1", "product": "NC([CH]C(=O)O)CC1CC1 + [H]", "bond_dissociation_enthalpy_kcal_per_mol": 96.1}
{"substituent": "methoxy", "molecule": "COCC(N)CC1CC1", "product": "CO[CH]C(N)CC1CC1 + [H]", "bond_dissociation_enthalpy_kcal_per_mol": 96.2}
{"substituent": "carbamoyl", "molecule": "NC(=O)CC(N)CC1CC1", "product": "NC(=O)[CH]C(N)CC1CC1 + [H]", "bond_dissociation_enthalpy_kcal_per_mol": 96.4}
{"substituent": "nitro", "molecule": "NC(CC1CC1)C[N+](=O)[O-]", "product": "NC([CH][N+](=O)[O-])CC1CC1 + [H]", "bond_dissociation_enthalpy_kcal_per_mol": 97.3}
{"substituent": "tert-butyl", "molecule": "CC(C)(C)CC(N)CC1CC1", "product": "CC(C)(C)[CH]C(N)CC1CC1 + [H]", "bond_dissociation_enthalpy_kcal_per_mol": 97.5}
{"substituent": "methyl", "molecule": "CCC(N)CC1CC1", "product": "C[CH]C(N)CC1CC1 + [H]", "bond_dissociation_enthalpy_kcal_per_mol": 98.6}
{"substituent": "cyclopropyl", "molecule": "NC(CC1CC1)CC1CC1", "product": "NC([CH]C1CC1)CC1CC1 + [H]", "bond_dissociation_enthalpy_kcal_per_mol": 98.7}
{"substituent": "chloro", "molecule": "NC(CCl)CC1CC1", "product": "NC([CH]Cl)CC1CC1 + [H]", "bond_dissociation_enthalpy_kcal_per_mol": 98.7}
{"substituent": "acetoxy", "molecule": "CC(=O)OCC(N)CC1CC1", "product": "CC(=O)O[CH]C(N)CC1CC1 + [H]", "bond_dissociation_enthalpy_kcal_per_mol": 98.8}
{"substituent": "bromo", "molecule": "NC(CBr)CC1CC1", "product": "NC([CH]Br)CC1CC1 + [H]", "bond_dissociation_enthalpy_kcal_per_mol": 99.3}
{"substituent": "aminomethyl", "molecule": "NCCC(N)CC1CC1", "product": "NC[CH]C(N)CC1CC1 + [H]", "bond_dissociation_enthalpy_kcal_per_mol": 99.4}
{"substituent": "benzyl", "molecule": "NC(CCc1ccccc1)CC1CC1", "product": "NC([CH]Cc1ccccc1)CC1CC1 + [H]", "bond_dissociation_enthalpy_kcal_per_mol": 99.7}
{"substituent": "methylsulfonyl", "molecule": "CS(=O)(=O)CC(N)CC1CC1", "product": "CS(=O)(=O)[CH]C(N)CC1CC1 + [H]", "bond_dissociation_enthalpy_kcal_per_mol": 99.9}
{"substituent": "ethyl", "molecule": "CCCC(N)CC1CC1", "product": "CC[CH]C(N)CC1CC1 + [H]", "bond_dissociation_enthalpy_kcal_per_mol": 100.4}
{"substituent": "hydroxymethyl", "molecule": "NC(CCO)CC1CC1", "product": "NC([CH]CO)CC1CC1 + [H]", "bond_dissociation_enthalpy_kcal_per_mol": 100.6}
{"substituent": "isopropyl", "molecule": "CC(C)CC(N)CC1CC1", "product": "CC(C)[CH]C(N)CC1CC1 + [H]", "bond_dissociation_enthalpy_kcal_per_mol": 100.8}
{"substituent": "fluoro", "molecule": "NC(CF)CC1CC1", "product": "NC([CH]F)CC1CC1 + [H]", "bond_dissociation_enthalpy_kcal_per_mol": 101.0}
{"substituent": "trifluoromethyl", "molecule": "NC(CC1CC1)CC(F)(F)F", "product": "NC([CH]C(F)(F)F)CC1CC1 + [H]", "bond_dissociation_enthalpy_kcal_per_mol": 102.4}
{"substituent": "H", "molecule": "CC(N)CC1CC1", "product": "[CH2]C(N)CC1CC1 + [H]", "bond_dissociation_enthalpy_kcal_per_mol": 102.5}